# Acidities (computed, isolated molecules, 298.15 K, ±0.5 kcal/mol)

## C=C(C)CC(O)=CC(N)=O

ion formed	atom	deprotonation enthalpy (kcal/mol)
C=C(C)CC([O-])=CC(N)=O	O	339.5
C=C(C)CC(O)=CC([NH-])=O	N	350.3

## COC(=O)CSCC(F)(F)F

ion formed	atom	deprotonation enthalpy (kcal/mol)
COC(=O)[CH-]SCC(F)(F)F	C	351.1

## O=C(CO)OC(=O)Cc1ccc(Cl)cc1

ion formed	atom	deprotonation enthalpy (kcal/mol)
O=C([CH-]c1ccc(Cl)cc1)OC(=O)CO	C	329.2
O=C([CH-]O)OC(=O)Cc1ccc(Cl)cc1	C	346.5

## Oc1nc2ccc(-c3ccccc3)cc2[nH]1

ion formed	atom	deprotonation enthalpy (kcal/mol)
[O-]c1nc2ccc(-c3ccccc3)cc2[nH]1	O	329.0
Oc1nc2ccc(-c3ccccc3)cc2[n-]1	N	335.1

## CC(CC=O)CCc1ccccc1

ion formed	atom	deprotonation enthalpy (kcal/mol)
CC([CH-]C=O)CCc1ccccc1	C	357.1

## CC(C)CC=CP(=O)(O)O

ion formed	atom	deprotonation enthalpy (kcal/mol)
CC(C)CC=CP(=O)([O-])O	O	331.0

## NC(=O)N1CCN(c2ccccc2)CC1

ion formed	atom	deprotonation enthalpy (kcal/mol)
[NH-]C(=O)N1CCN(c2ccccc2)CC1	N	355.0

## ON=Cn1cnnc1

ion formed	atom	deprotonation enthalpy (kcal/mol)
[O-]N=Cn1cnnc1	O	340.6